Electron affinities of radicals (computed, isolated molecules, 298.15 K, machine-learned potential, ±0.5 kcal/mol)

| radical | anion | electron affinity (kcal/mol) |
| --- | --- | --- |
| NC[CH]C(=O)C=CCS | NC[CH-]C(=O)C=CCS | 55.9 |
| NCCC(=O)C=CC[S] | NCCC(=O)C=CC[S-] | 60.5 |